**Calculated proton affinities (gas phase, 298.15 K, from a machine-learned potential, ±1.9 kJ/mol)**

NCc1cnncn1:

| ion formed | atom | proton affinity (kJ/mol) |
| --- | --- | --- |
| NCc1cn[nH+]cn1 | N | 904.8 |
| NCc1c[nH+]ncn1 | N | 895.9 |
| NCc1cnnc[nH+]1 | N | 888.2 |

NCc1cnnnc1:

| ion formed | atom | proton affinity (kJ/mol) |
| --- | --- | --- |
| NCc1cn[nH+]nc1 | N | 911.0 |
| NCc1cnn[nH+]c1 | N | 896.1 |
| [NH3+]Cc1cnnnc1 | N | 845.6 |

NCc1cnno1:

| ion formed | atom | proton affinity (kJ/mol) |
| --- | --- | --- |
| [NH3+]Cc1cnno1 | N | 861.6 |
| NCc1c[nH+]no1 | N | 834.1 |
| NCc1cn[nH+]o1 | N | 806.3 |

NCc1cnon1:

| ion formed | atom | proton affinity (kJ/mol) |
| --- | --- | --- |
| [NH3+]Cc1cnon1 | N | 872.0 |
| NCc1cno[nH+]1 | N | 829.3 |
| NCc1c[nH+]on1 | N | 807.5 |